Distorted molecules: calculated positions (Å) and forces (eV/Å, ±0.009); atoms in the order of the SMILES, hydrogens last

## C=C[C@@H](CCO)C[C@@H](F)C=C

Energy above the relaxed shape: 1.235 eV

atom x y z Fx Fy Fz
C1 2.680 -0.598 -1.330 2.156 -2.963 2.047
C2 1.614 0.131 -1.186 -0.177 2.911 -3.555
C3 0.772 0.336 -0.057 -0.666 1.630 4.145
C4 0.789 1.908 0.482 0.298 -2.680 -2.663
C5 0.179 2.150 1.805 0.249 -2.428 0.419
O6 0.262 3.454 2.142 0.785 2.581 1.094
C7 -0.679 -0.055 -0.314 1.792 -1.675 1.519
C8 -0.747 -1.517 -0.583 -2.740 -2.325 1.652
F9 -0.317 -2.334 0.565 -0.309 1.509 -1.265
C10 -2.237 -1.940 -0.865 2.859 0.556 -0.284
C11 -2.879 -2.813 -0.123 -2.652 0.309 -2.178
H12 2.949 -1.230 -0.403 -0.138 0.780 -1.630
H13 3.319 -0.736 -2.215 -0.610 0.438 0.488
H14 1.410 0.819 -2.055 -0.208 -0.708 0.627
H15 1.216 -0.256 0.799 -0.781 0.359 -0.711
H16 0.332 2.480 -0.337 0.023 0.184 0.416
H17 1.839 2.126 0.506 0.641 0.506 0.099
H18 -0.853 1.917 1.848 -1.151 -0.338 -0.293
H19 0.632 1.455 2.550 0.040 0.439 -0.214
H20 1.190 3.678 2.293 -0.397 0.050 -0.086
H21 -1.007 0.379 -1.201 -0.844 1.218 -1.402
H22 -1.322 0.131 0.531 -0.233 0.456 0.125
H23 -0.126 -1.849 -1.373 0.679 -0.163 -0.805
H24 -2.596 -1.552 -1.801 -0.442 0.170 -0.097
H25 -3.903 -3.107 -0.451 0.934 0.169 0.574
H26 -2.453 -3.238 0.702 0.890 -0.988 1.982

## NCCC(=S)OCN

Energy above the relaxed shape: 0.780 eV

atom x y z Fx Fy Fz
N1 -3.011 0.268 1.527 -0.455 2.514 2.218
C2 -2.017 0.054 0.545 4.068 -2.081 2.910
C3 -0.652 0.810 0.733 0.802 0.217 -0.603
C4 0.400 0.439 -0.394 -2.696 2.282 -0.232
S5 0.504 1.281 -1.826 -0.067 -0.027 0.597
O6 1.001 -0.646 -0.140 0.226 -2.116 1.544
C7 1.896 -1.248 -1.126 -1.576 -1.217 -0.263
N8 3.079 -0.565 -1.154 0.905 -1.221 -1.084
H9 -2.618 0.147 2.495 -0.438 -0.156 -1.333
H10 -3.198 1.309 1.522 -0.161 -1.475 0.014
H11 -1.654 -0.990 0.660 -0.760 0.207 -0.575
H12 -2.382 0.229 -0.376 -1.196 0.496 -3.168
H13 -0.196 0.609 1.724 -0.339 -0.242 -0.522
H14 -0.827 1.877 0.692 0.049 0.297 -0.184
H15 1.282 -1.256 -2.060 1.011 0.223 0.478
H16 1.986 -2.301 -0.762 0.141 1.030 -0.200
H17 3.056 0.325 -1.559 -0.160 1.234 -0.490
H18 3.592 -0.622 -0.320 0.648 0.035 0.897

## O=C(/C=C\[C@@H](O)C(F)(F)F)c1ccco1

Energy above the relaxed shape: 1.376 eV

atom x y z Fx Fy Fz
O1 1.556 0.083 -0.264 -1.494 -0.641 0.032
C2 0.526 -0.505 0.115 1.515 -0.140 1.858
C3 -0.844 -0.198 -0.317 -0.613 -2.055 -0.056
C4 -1.117 0.845 -1.078 -2.728 -0.668 -0.887
C5 -0.253 1.901 -1.534 1.600 1.925 3.103
O6 0.693 1.544 -2.415 -1.760 2.025 -4.331
C7 -1.063 3.004 -2.095 0.385 3.944 -2.176
F8 -0.218 4.122 -2.445 -1.515 -2.350 0.798
F9 -1.706 2.690 -3.244 0.496 -0.084 1.005
F10 -1.975 3.516 -1.256 0.534 -0.708 -0.182
C11 0.689 -1.524 1.228 -2.923 1.815 -2.103
C12 1.760 -1.856 1.925 -1.502 -3.761 1.796
C13 1.288 -3.002 2.805 0.458 3.214 -1.256
C14 -0.046 -2.975 2.622 -1.266 -2.345 1.133
O15 -0.513 -2.171 1.672 2.508 1.218 -0.797
H16 -1.657 -0.973 -0.141 1.323 1.173 -0.018
H17 -2.120 0.916 -1.523 0.187 -0.261 0.592
H18 0.284 2.326 -0.615 -0.913 -0.088 -0.846
H19 1.270 1.025 -1.978 3.187 -2.806 2.297
H20 2.729 -1.573 1.750 1.937 0.792 -0.307
H21 1.871 -3.487 3.543 0.152 -0.499 0.372
H22 -0.822 -3.608 3.059 0.436 0.301 -0.028